Distorted molecules, calculated positions (Å) and forces (eV/Å, ±0.009). Atoms in the order of the SMILES, hydrogens last

# CSCC(=O)C[C@H](O)[S@@](C)=O

Energy above the relaxed shape: 10.614 eV

23
positions, forces
C -1.077 -2.324 -1.211 -7.144 -11.775 1.999
S -1.372 -2.212 0.507 3.078 1.045 0.697
C 0.529 -2.016 0.846 0.089 -8.365 2.595
C 1.245 -1.032 0.156 -2.777 4.117 3.160
O 1.561 -1.117 -0.960 2.083 0.351 -3.412
C 1.035 0.371 1.090 -4.963 -2.613 -9.095
C 1.183 1.543 0.208 -2.318 1.103 4.585
O 1.329 2.613 1.122 -2.675 3.214 -3.896
S -0.231 1.659 -0.869 -1.398 2.580 -2.845
C -1.823 1.759 0.038 17.937 -9.668 9.527
O -0.056 3.144 -1.348 0.196 -1.325 1.379
H -2.186 -2.405 -1.644 2.205 0.191 0.695
H -0.652 -1.675 -1.689 5.028 7.254 -4.650
H -0.606 -3.542 -1.534 -1.106 3.820 1.002
H 0.826 -2.095 1.938 -1.011 0.570 -1.064
H 1.092 -3.266 0.487 -1.821 3.500 0.625
H 1.710 0.308 1.684 8.577 -0.306 7.190
H 0.164 0.222 1.670 -1.410 0.317 -0.011
H 1.923 1.523 -0.500 2.088 -0.387 -1.753
H 0.669 3.553 0.297 2.012 -2.805 1.774
H -1.524 1.988 0.929 0.446 3.171 5.126
H -2.000 0.669 0.258 0.227 0.237 -0.255
H -2.453 1.893 -0.449 -17.345 5.778 -13.372

# COC/C(O)=C\c1cccs1

Energy above the relaxed shape: 3.231 eV

21
positions, forces
C -1.111 -0.584 -2.764 0.016 0.003 -0.007
O -1.736 -1.292 -1.705 -0.002 0.004 0.032
C -1.232 -0.893 -0.441 -0.041 0.016 -0.020
C 0.136 -1.478 -0.223 0.028 -0.036 0.006
O 0.292 -2.717 -0.762 0.013 0.048 0.032
C 1.160 -0.907 0.428 0.187 -0.048 -0.040
C 1.101 0.382 1.102 0.638 -1.562 -1.046
C 0.081 0.970 1.810 -0.935 -6.775 -3.116
C 0.620 2.068 2.148 -12.495 8.657 9.331
C 1.697 2.616 2.015 9.050 2.502 -2.236
S 2.486 1.412 1.090 1.751 -1.153 -1.265
H -0.030 -0.745 -2.768 -0.003 0.003 -0.003
H -1.310 0.486 -2.675 0.001 0.008 0.000
H -1.537 -0.956 -3.690 -0.005 -0.004 -0.005
H -1.935 -1.285 0.294 -0.007 -0.013 0.002
H -1.202 0.195 -0.354 0.000 -0.003 -0.010
H -0.474 -2.863 -1.332 -0.023 -0.014 -0.020
H 2.094 -1.453 0.456 -0.009 -0.018 -0.021
H -0.864 0.480 1.994 0.079 0.502 0.217
H -0.249 2.861 2.912 2.224 -2.032 -1.965
H 2.215 3.520 2.288 -0.467 -0.084 0.134

# N#C[C@H]1C(=O)N[C@H]1c1ccc([N+](=O)[O-])cc1

Energy above the relaxed shape: 0.706 eV

23
positions, forces
N -1.292 1.182 2.700 -0.014 0.045 0.005
C -1.044 0.071 2.502 0.016 -0.065 -0.009
C -0.732 -1.317 2.223 -0.012 0.041 0.012
C -1.905 -2.190 1.690 0.000 -0.007 0.009
O -2.947 -2.569 2.133 -0.009 0.000 0.005
N -1.250 -2.384 0.507 0.009 -0.002 -0.048
C -0.046 -1.626 0.843 0.090 -0.045 0.037
C 0.280 -0.466 -0.049 0.192 0.341 -0.243
C 1.609 -0.078 -0.202 1.783 1.564 -0.984
C 2.064 1.058 -1.000 -10.988 -3.424 1.429
C 0.918 1.712 -1.611 2.574 -0.307 0.505
N 1.259 2.870 -2.449 -0.294 0.066 -0.091
O 2.440 3.162 -2.554 0.054 0.041 -0.019
O 0.339 3.464 -2.989 -0.028 0.100 -0.078
C -0.413 1.351 -1.479 0.343 -0.188 0.188
C -0.727 0.254 -0.691 -0.051 0.001 -0.004
H -0.232 -1.777 3.073 0.005 -0.002 -0.006
H -1.451 -3.004 -0.261 0.000 0.018 0.016
H 0.833 -2.258 0.976 -0.020 0.020 -0.007
H 2.393 -0.636 0.291 -0.088 -0.182 0.127
H 2.963 1.337 -1.119 6.382 1.943 -0.811
H -1.175 1.925 -1.981 0.052 0.040 -0.029
H -1.760 -0.042 -0.573 0.001 0.003 -0.004

# CN(CF)C(=O)CC(F)(F)F

Energy above the relaxed shape: 3.745 eV

18
positions, forces
C 0.542 2.270 -0.104 -1.179 4.333 -2.436
N 0.058 0.985 -0.176 2.212 -5.472 -4.578
C 0.558 0.289 -1.608 -0.028 -4.794 7.092
F 1.947 0.010 -1.616 -1.627 0.753 0.057
C 0.116 0.144 0.959 -0.117 4.771 -0.190
O 0.072 0.699 2.068 0.285 -1.802 -1.490
C 0.065 -1.271 0.676 -2.245 -4.368 6.301
C -1.416 -1.781 0.620 -0.419 -1.145 -1.853
F -2.233 -1.229 1.494 0.703 -0.907 0.096
F -1.993 -1.421 -0.623 1.070 -1.447 1.769
F -1.445 -3.282 0.764 -0.087 4.398 -0.564
H 0.417 2.872 -1.259 0.193 -1.833 3.414
H 1.590 2.433 0.171 -0.365 -0.213 0.360
H -0.246 2.657 0.547 1.036 1.510 0.306
H 0.292 0.883 -2.345 -0.974 2.971 -3.325
H 0.010 -0.734 -1.585 1.014 2.024 -0.609
H 0.632 -1.842 -0.004 0.847 0.095 -0.867
H 0.313 -1.742 1.870 -0.317 1.126 -3.486